Computed positions (Å), relaxed molecules. Atoms in the order of the SMILES, hydrogens last

atom,x (Å),y (Å),z (Å)
N1,0.166,0.980,2.117
C2,0.313,-0.292,1.673
O3,-0.315,-1.231,2.129
C4,1.320,-0.477,0.552
C5,0.710,-0.242,-0.833
C6,0.547,1.219,-1.176
O7,0.943,2.128,-0.481
C8,-0.581,-1.009,-1.015
C9,-1.888,-0.388,-0.842
O10,-1.372,-0.665,-2.153
H11,0.584,1.740,1.611
H12,-0.543,1.159,2.804
H13,2.170,0.191,0.683
H14,1.667,-1.505,0.619
H15,1.411,-0.622,-1.586
H16,0.055,1.422,-2.139
H17,-0.503,-2.074,-0.828
H18,-1.949,0.665,-0.590
H19,-2.730,-0.996,-0.542

Bonds of each atom but hydrogen, with their lengths:
N1: C2 1.355, H11 1.004, H12 1.003
C2: N1 1.355, O3 1.218, C4 1.518
O3: C2 1.218
C4: C2 1.518, C5 1.532, H13 1.089, H14 1.087
C5: C4 1.532, C6 1.510, C8 1.513, H15 1.097
C6: C5 1.510, O7 1.211, H16 1.100
O7: C6 1.211
C8: C5 1.513, C9 1.457, O10 1.428, H17 1.084
C9: C8 1.457, O10 1.436, H18 1.084, H19 1.081
O10: C8 1.428, C9 1.436

Double bonds: C2=O3, C6=O7

SMILES: NC(=O)C[C@H](C=O)[C@H]1CO1

---

atom,x (Å),y (Å),z (Å)
C1,-0.131,-1.012,4.249
O2,0.886,-0.714,3.313
C3,0.634,-1.012,2.011
C4,1.673,-0.754,1.117
C5,1.506,-1.021,-0.232
C6,0.308,-1.546,-0.723
C7,0.086,-1.747,-2.203
C8,-0.751,-0.588,-2.707
O9,-1.954,-0.654,-2.849
N10,-0.037,0.568,-2.925
C11,-0.702,1.825,-2.857
O12,-0.972,2.208,-1.491
C13,0.129,2.443,-0.755
C14,-0.210,2.671,0.684
O15,1.246,2.424,-1.213
C16,-0.720,-1.793,0.181
C17,-0.569,-1.536,1.542
H18,-1.042,-0.448,4.039
H19,0.259,-0.721,5.218
H20,-0.360,-2.079,4.253
H21,2.598,-0.347,1.497
H22,2.322,-0.815,-0.912
H23,-0.465,-2.663,-2.401
H24,1.041,-1.786,-2.726
H25,0.918,0.583,-2.604
H26,-0.091,2.591,-3.321
H27,-1.678,1.745,-3.319
H28,-0.351,1.694,1.148
H29,-1.135,3.232,0.781
H30,0.612,3.179,1.175
H31,-1.663,-2.181,-0.183
H32,-1.387,-1.745,2.213

Bonds of each atom but hydrogen, with their lengths:
C1: O2 1.414, H18 1.092, H19 1.084, H20 1.091
O2: C1 1.414, C3 1.359
C3: O2 1.359, C4 1.395, C17 1.393
C4: C3 1.395, C5 1.385, H21 1.080
C5: C4 1.385, C6 1.397, H22 1.082
C6: C5 1.397, C7 1.510, C16 1.391
C7: C6 1.510, C8 1.516, H23 1.087, H24 1.090
C8: C7 1.516, O9 1.213, N10 1.376
O9: C8 1.213
N10: C8 1.376, C11 1.424, H25 1.008
C11: N10 1.424, O12 1.444, H26 1.084, H27 1.083
O12: C11 1.444, C13 1.345
C13: O12 1.345, C14 1.496, O15 1.207
C14: C13 1.496, H28 1.091, H29 1.086, H30 1.084
O15: C13 1.207
C16: C6 1.391, C17 1.393, H31 1.083
C17: C3 1.393, C16 1.393, H32 1.078

Double bonds: C8=O9, C13=O15
Aromatic bonds: C3:C4, C3:C17, C4:C5, C5:C6, C6:C16, C16:C17

SMILES: COc1ccc(CC(=O)NCOC(C)=O)cc1